## Heats of reaction, calculated (isolated molecules, 298.15 K, ±0.9 kcal/mol)

reaction	type	reaction enthalpy (kcal/mol)
NCc1cncc(NC2CCCCC2)n1 + O[N+](=O)[O-] (nitric acid) ⇌ NCc1nc(NC2CCCCC2)cnc1[N+](=O)[O-] + O (water)	nitration of the aromatic ring with nitric acid	-26.5
NCc1cncc(NC2CCCCC2)n1 + ClCl (chlorine) ⇌ NC(Cl)c1cncc(NC2CCCCC2)n1 + Cl (hydrogen chloride)	chlorination of a saturated carbon	-32.9